Calculated conformers (gas phase, atoms numbered as in the SMILES, hydrogens last, from a machine-learned potential, ±0.004 eV):

**C/C=C/C=C\C=C\[N+](=O)[O-]**

conformer  shape                                                   relative energy (eV)
1          C2-C3-C4-C5 -180°; C4-C5-C6-C7 -180°; C6-C7-N8-O9 180°  0.000
2          C2-C3-C4-C5 42°; C4-C5-C6-C7 -173°; C6-C7-N8-O9 179°    0.132

**C/C=C/C=C/C=C/c1ccc(C#N)cc1**

conformer  shape                                                  relative energy (eV)
1          C2-C3-C4-C5 -180°; C4-C5-C6-C7 -179°; C6-C7-C8-C9 4°   0.000
2          C2-C3-C4-C5 27°; C4-C5-C6-C7 -180°; C6-C7-C8-C9 -179°  0.138
3          C2-C3-C4-C5 -180°; C4-C5-C6-C7 26°; C6-C7-C8-C9 -168°  0.144
4          C2-C3-C4-C5 31°; C4-C5-C6-C7 29°; C6-C7-C8-C9 -168°    0.278

**C/C=C/C=C\C=C\c1ccc(C#N)cc1**

conformer  shape                                                  relative energy (eV)
1          C2-C3-C4-C5 -179°; C4-C5-C6-C7 179°; C6-C7-C8-C9 173°  0.000
2          C2-C3-C4-C5 -40°; C4-C5-C6-C7 173°; C6-C7-C8-C9 174°   0.129
3          C2-C3-C4-C5 -175°; C4-C5-C6-C7 38°; C6-C7-C8-C9 -165°  0.147

**C/C=C/C=C/C=C/c1ccc(C(F)(F)F)cc1**

conformer  shape                                                                        relative energy (eV)
1          C2-C3-C4-C5 -180°; C4-C5-C6-C7 -179°; C6-C7-C8-C9 10°; C10-C11-C12-F13 -18°  0.000
2          C2-C3-C4-C5 27°; C4-C5-C6-C7 -180°; C6-C7-C8-C9 2°; C10-C11-C12-F13 -136°    0.137
3          C2-C3-C4-C5 180°; C4-C5-C6-C7 -26°; C6-C7-C8-C9 166°; C10-C11-C12-F13 71°    0.143
4          C2-C3-C4-C5 32°; C4-C5-C6-C7 30°; C6-C7-C8-C9 13°; C10-C11-C12-F13 109°      0.276
5          C2-C3-C4-C5 -28°; C4-C5-C6-C7 29°; C6-C7-C8-C9 15°; C10-C11-C12-F13 -137°    0.298

**C/C=C/C=C\C=C/c1ccc(C(F)(F)F)cc1**

conformer  shape                                                                          relative energy (eV)
1          C2-C3-C4-C5 -179°; C4-C5-C6-C7 -173°; C6-C7-C8-C9 -143°; C10-C11-C12-F13 104°  0.000
2          C2-C3-C4-C5 -170°; C4-C5-C6-C7 47°; C6-C7-C8-C9 39°; C10-C11-C12-F13 -77°      0.097
3          C2-C3-C4-C5 170°; C4-C5-C6-C7 -47°; C6-C7-C8-C9 145°; C10-C11-C12-F13 48°      0.100
4          C2-C3-C4-C5 -172°; C4-C5-C6-C7 47°; C6-C7-C8-C9 37°; C10-C11-C12-F13 -176°     0.100
5          C2-C3-C4-C5 -172°; C4-C5-C6-C7 48°; C6-C7-C8-C9 -146°; C10-C11-C12-F13 151°    0.102

**C/C=C/C=C\C=C\c1ccc(C(F)(F)F)cc1**

conformer  shape                                                                        relative energy (eV)
1          C2-C3-C4-C5 179°; C4-C5-C6-C7 -179°; C6-C7-C8-C9 8°; C10-C11-C12-F13 -131°   0.000
2          C2-C3-C4-C5 -43°; C4-C5-C6-C7 175°; C6-C7-C8-C9 0°; C10-C11-C12-F13 179°     0.127
3          C2-C3-C4-C5 -41°; C4-C5-C6-C7 174°; C6-C7-C8-C9 3°; C10-C11-C12-F13 -23°     0.129
4          C2-C3-C4-C5 174°; C4-C5-C6-C7 -39°; C6-C7-C8-C9 -13°; C10-C11-C12-F13 -167°  0.144
5          C2-C3-C4-C5 -174°; C4-C5-C6-C7 38°; C6-C7-C8-C9 -165°; C10-C11-C12-F13 77°   0.145